# Electron affinities of radicals (computed, gas phase, 298.15 K, machine-learned potential, ±0.5 kcal/mol)

radical	anion	electron affinity (kcal/mol)
C=CCC=CC([NH])=O	C=CCC=CC([NH-])=O	67.6
C=CCC=C[CH]C(=O)O	C=CCC=C[CH-]C(=O)O	42.0
C=CCC=CCC([O])=O	C=CCC=CCC(=O)[O-]	80.7
C=CCC=CCC[O]	C=CCC=CCC[O-]	48.1
C=CC[NH]	C=CC[NH-]	19.8